**Geometry, computed (isolated molecules, Å, at the energy minimum)**

Cc1cc(N(C)C)nc(NN)n1, C7H13N5

25
Cc1cc(N(C)C)nc(NN)n1 C7H13N5
H -0.465 2.537 -2.058
N -0.824 -0.235 0.830
C -1.333 1.881 -2.072
H -3.394 0.258 -0.841
C 0.185 -0.935 1.364
C 1.711 -0.307 -0.176
C -0.533 0.491 -0.249
H 3.253 0.182 -1.591
H -1.120 -1.806 2.617
C 0.768 0.473 -0.806
H 1.414 -2.190 3.559
C 3.116 -0.401 -0.683
N 0.697 -2.637 3.001
H 3.367 -1.441 -0.883
H 1.188 -3.049 2.214
H -3.439 2.001 -0.511
H -2.889 0.868 0.737
H 3.804 -0.041 0.080
N -1.526 1.251 -0.784
C -2.891 1.081 -0.325
N 1.438 -1.029 0.928
H 1.025 1.031 -1.690
H -2.207 2.487 -2.291
H -1.207 1.151 -2.877
N -0.139 -1.620 2.507

Rotational constants (GHz): 1.382, 0.688, 0.466

NCc1cnc(S)n1CC=O, C6H9N3OS

20
NCc1cnc(S)n1CC=O C6H9N3OS
C -0.710 -1.598 0.835
C 1.883 -0.171 -1.228
H 0.280 0.645 -2.372
C 0.397 -0.004 -1.502
H -1.273 -1.903 1.721
H -1.882 0.693 2.448
S -0.071 3.111 -1.303
C -0.840 -0.126 0.699
H -1.166 -2.102 -0.020
H -0.617 4.087 -0.572
O 2.617 -0.702 -2.018
H 0.813 -2.978 0.859
N -1.216 2.090 0.963
C -1.380 0.833 1.507
C -0.578 1.882 -0.162
H -0.017 -0.976 -1.761
N -0.324 0.562 -0.389
N 0.708 -1.971 0.861
H 1.134 -1.629 1.712
H 2.243 0.256 -0.277

Rotational constants (GHz): 1.183, 0.879, 0.537

CC(=O)Oc1cc(-c2ccccc2)[nH]n1, C11H10N2O2

25
CC(=O)Oc1cc(-c2ccccc2)[nH]n1 C11H10N2O2
C -3.507 -0.154 -1.542
C 2.693 -0.602 1.096
H -0.728 0.862 -1.074
H 0.908 2.176 0.347
C 2.974 2.157 0.928
H -4.539 -1.337 -2.971
C 0.314 -0.431 0.386
C -4.775 -0.623 -2.185
N -1.318 -1.989 0.498
C -0.698 -0.017 -0.462
H 3.079 3.230 0.862
C -1.668 -1.030 -0.340
H 4.748 -0.623 1.700
O -2.862 -1.213 -0.984
C 3.911 -0.007 1.405
H -5.303 0.228 -2.599
N -0.099 -1.605 0.919
C 1.754 1.566 0.630
O -3.104 0.975 -1.517
H 2.603 -1.680 1.130
C 4.055 1.373 1.319
C 1.602 0.179 0.710
H -5.394 -1.134 -1.451
H 5.003 1.835 1.555
H 0.351 -2.137 1.639

Rotational constants (GHz): 1.852, 0.273, 0.241

O=C(Br)C[C@H]1CO1, C4H5BrO2

12
O=C(Br)C[C@H]1CO1 C4H5BrO2
C 0.748 -0.084 0.462
O -1.036 -1.381 1.436
Br 0.901 -0.693 3.276
H 1.755 -0.500 0.427
H -0.044 -1.186 -1.277
C 0.057 -0.189 -0.868
H -1.106 1.663 -0.634
H 0.852 0.961 0.756
O 0.442 0.804 -1.815
C -0.012 -0.802 1.541
C -0.893 0.831 -1.295
H -1.665 0.575 -2.007

Rotational constants (GHz): 5.543, 0.709, 0.657

N#Cc1ccc([C@H]2CC[C@@H]2O)cc1, C11H11NO

24
N#Cc1ccc([C@H]2CC[C@@H]2O)cc1 C11H11NO
C -1.910 -2.034 -1.447
H 1.555 0.389 -1.355
C -0.085 0.528 1.604
H -2.141 -2.092 0.807
C 0.284 0.059 0.342
C -0.358 -1.159 -0.242
C -1.863 -1.444 -0.020
H 0.551 -2.581 -2.393
O 0.322 -1.685 -2.648
H -0.850 0.008 2.164
H 0.214 -2.053 0.025
C 1.267 0.745 -0.374
H -2.425 -0.513 0.045
H 2.628 2.408 -0.401
H -2.795 -1.867 -2.055
C 1.871 1.875 0.156
H -1.673 -3.099 -1.435
C 1.496 2.332 1.421
C -0.650 -1.209 -1.756
H -0.922 -0.214 -2.110
C 2.119 3.498 1.976
H 0.228 2.017 3.123
N 2.625 4.437 2.428
C 0.514 1.655 2.147

Rotational constants (GHz): 2.358, 0.384, 0.339

C=C[C@H]1O[C@@H]1Cc1ccccc1, C11H12O

24
C=C[C@H]1O[C@@H]1Cc1ccccc1 C11H12O
H 1.633 -2.770 2.596
C 1.100 -1.490 0.964
H -0.035 4.953 -1.271
H 0.352 -4.706 1.736
H -1.813 3.246 0.563
H -0.077 -0.183 -1.954
C 0.389 -0.052 -0.975
C 0.011 2.424 -0.294
H -1.399 0.775 0.015
H 0.870 2.684 -0.904
C 1.084 -2.687 1.669
H 1.650 -0.641 1.345
C -0.339 -3.660 -0.007
C 0.396 -1.365 -0.236
O 0.336 1.627 0.862
C -0.977 3.492 -0.082
C -0.875 4.698 -0.639
H -0.900 -4.501 -0.389
H -0.870 -2.374 -1.641
C 0.364 -3.776 1.186
C -0.363 1.008 -0.219
H 1.408 0.301 -1.135
H -1.626 5.457 -0.479
C -0.322 -2.460 -0.711

Rotational constants (GHz): 3.251, 0.394, 0.371